Electron affinities of radicals, computed (isolated molecules, 298.15 K, machine-learned potential, ±2 kJ/mol)

radical	anion	electron affinity (kJ/mol)
C#CCC[C](Cl)S(C)=O	C#CCC[C-](Cl)S(C)=O	191
C#CCCC[C](Cl)C(=O)OC	C#CCCC[C-](Cl)C(=O)OC	191
C#CCCC(Cl)S([CH2])=O	C#CCCC(Cl)S([CH2-])=O	197
[C]#CCCCC(Cl)CC#C	[C-]#CCCCC(Cl)CC#C	306
[C]#CCCCC(Cl)C(=O)OC	[C-]#CCCCC(Cl)C(=O)OC	316
[C]#CCC(Cl)CCCC#C	[C-]#CCC(Cl)CCCC#C	319
[C]#CCCC(Cl)C(F)F	[C-]#CCCC(Cl)C(F)F	323
[C]#CCCC(Cl)S(C)=O	[C-]#CCCC(Cl)S(C)=O	330